## Conformers (computed, gas phase, atoms numbered as in the SMILES, hydrogens last, from a machine-learned potential, ±0.1 kcal/mol)

### CCOc1nc(C(N)=O)nc2c1[C@H]([C@@H](O)Br)[C@H](CO)C2

conformer: shape | ΔE (kcal/mol)
1: C1-C2-O3-C4 -81°; C2-O3-C4-N5 -1°; N5-C6-C7-N8 178°; C6-C7-N8-H26 180°; C12-C13-C14-O15 171°; hydrogen bond O15-H···O19 1.78 Å | 0.00
2: C1-C2-O3-C4 -180°; C2-O3-C4-N5 0°; N5-C6-C7-N8 178°; C6-C7-N8-H26 -180°; C12-C13-C14-O15 171°; hydrogen bond O15-H···O19 1.77 Å | 0.04
3: C1-C2-O3-C4 -80°; C2-O3-C4-N5 -3°; N5-C6-C7-N8 5°; C6-C7-N8-H26 -178°; C12-C13-C14-O15 172°; hydrogen bond O15-H···O19 1.77 Å | 2.57
4: C1-C2-O3-C4 -178°; C2-O3-C4-N5 -1°; N5-C6-C7-N8 180°; C6-C7-N8-H26 -2°; C12-C13-C14-O15 -174°; hydrogen bond O15-H···O19 1.79 Å | 3.38
5: C1-C2-O3-C4 -83°; C2-O3-C4-N5 4°; N5-C6-C7-N8 179°; C6-C7-N8-H26 -180°; C12-C13-C14-O15 -38°; hydrogen bond O19-H···O15 2.02 Å | 3.91

### CCOc1nc(C(N)=O)nc2c1[C@H]([C@@H](O)Br)[C@@H](CO)C2

1: C1-C2-O3-C4 81°; C2-O3-C4-N5 -1°; N5-C6-C7-N8 178°; C6-C7-N8-H26 0°; C12-C13-C14-O15 175°; hydrogen bond O15-H···O19 1.81 Å | 0.00
2: C1-C2-O3-C4 -79°; C2-O3-C4-N5 -4°; N5-C6-C7-N8 -178°; C6-C7-N8-H26 -178°; C12-C13-C14-O15 -175° | 1.99
3: C1-C2-O3-C4 -81°; C2-O3-C4-N5 -1°; N5-C6-C7-N8 -179°; C6-C7-N8-H26 -1°; C12-C13-C14-O15 51° | 2.18
4: C1-C2-O3-C4 -79°; C2-O3-C4-N5 -4°; N5-C6-C7-N8 -177°; C6-C7-N8-H26 -4°; C12-C13-C14-O15 -175° | 2.84
5: C1-C2-O3-C4 -176°; C2-O3-C4-N5 -2°; N5-C6-C7-N8 180°; C6-C7-N8-H26 180°; C12-C13-C14-O15 -176° | 3.00

### CCOc1nc(C)c(C(=O)N(O)C(=O)Nc2ccoc2)o1

1: C1-C2-O3-C4 -178°; C2-O3-C4-N5 -1°; C6-C8-C9-O10 -141°; C8-C9-N11-O12 13°; C9-N11-O12-H30 171°; hydrogen bond O12-H···O14 1.82 Å; hydrogen bond N15-H···O10 1.82 Å | 0.00
2: C1-C2-O3-C4 -80°; C2-O3-C4-N5 -2°; C6-C8-C9-O10 142°; C8-C9-N11-O12 -13°; C9-N11-O12-H30 -170°; hydrogen bond O12-H···O14 1.82 Å; hydrogen bond N15-H···O10 1.82 Å | 0.20
3: C1-C2-O3-C4 179°; C2-O3-C4-N5 0°; C6-C8-C9-O10 -146°; C8-C9-N11-O12 -169°; C9-N11-O12-H30 -10°; hydrogen bond O12-H···O10 1.81 Å | 1.10
4: C1-C2-O3-C4 -180°; C2-O3-C4-N5 1°; C6-C8-C9-O10 -141°; C8-C9-N11-O12 13°; C9-N11-O12-H30 171°; hydrogen bond O12-H···O14 1.81 Å; hydrogen bond N15-H···O10 1.80 Å | 1.33
5: C1-C2-O3-C4 78°; C2-O3-C4-N5 -177°; C6-C8-C9-O10 3°; C8-C9-N11-O12 1°; C9-N11-O12-H30 179°; hydrogen bond O12-H···O14 1.81 Å; hydrogen bond N15-H···O10 1.80 Å | 1.37

### CCOc1nc(C)sc1C

1: C1-C2-O3-C4 -179°; C2-O3-C4-N5 -1° | 0.00
2: C1-C2-O3-C4 -72°; C2-O3-C4-N5 -19° | 0.16

### CCOc1nc(C=O)cs1

1: C1-C2-O3-C4 -180°; C2-O3-C4-N5 0°; N5-C6-C7-O8 180° | 0.00
2: C1-C2-O3-C4 -82°; C2-O3-C4-N5 -2°; N5-C6-C7-O8 -180° | 0.39
3: C1-C2-O3-C4 -180°; C2-O3-C4-N5 0°; N5-C6-C7-O8 0° | 1.51
4: C1-C2-O3-C4 -80°; C2-O3-C4-N5 -2°; N5-C6-C7-O8 0° | 1.73
5: C1-C2-O3-C4 -180°; C2-O3-C4-N5 -180°; N5-C6-C7-O8 -180° | 2.98

### CCOc1nc(C=O)n[nH]1

1: C1-C2-O3-C4 180°; C2-O3-C4-N5 0°; N5-C6-C7-O8 0° | 0.00
2: C1-C2-O3-C4 -80°; C2-O3-C4-N5 -3°; N5-C6-C7-O8 1° | 0.02
3: C1-C2-O3-C4 -180°; C2-O3-C4-N5 0°; N5-C6-C7-O8 -179° | 1.24
4: C1-C2-O3-C4 -80°; C2-O3-C4-N5 -3°; N5-C6-C7-O8 -179° | 1.39
5: C1-C2-O3-C4 -180°; C2-O3-C4-N5 180°; N5-C6-C7-O8 0° | 5.51